## Conformers (calculated, gas phase, atoms numbered as in the SMILES, hydrogens last, ±0.004 eV)

### C=CCCc1cccc(O)c1

{"conformer": "1", "shape": "C1-C2-C3-C4 118°; C2-C3-C4-C5 179°; C3-C4-C5-C6 89°; C8-C9-O10-H22 1°", "energy_above_the_lowest_ev": 0.000}
{"conformer": "2", "shape": "C1-C2-C3-C4 117°; C2-C3-C4-C5 178°; C3-C4-C5-C6 -89°; C8-C9-O10-H22 0°", "energy_above_the_lowest_ev": 0.000}
{"conformer": "3", "shape": "C1-C2-C3-C4 117°; C2-C3-C4-C5 63°; C3-C4-C5-C6 77°; C8-C9-O10-H22 179°", "energy_above_the_lowest_ev": 0.001}
{"conformer": "4", "shape": "C1-C2-C3-C4 -118°; C2-C3-C4-C5 -63°; C3-C4-C5-C6 101°; C8-C9-O10-H22 1°", "energy_above_the_lowest_ev": 0.001}
{"conformer": "5", "shape": "C1-C2-C3-C4 118°; C2-C3-C4-C5 179°; C3-C4-C5-C6 -88°; C8-C9-O10-H22 180°", "energy_above_the_lowest_ev": 0.003}

### CC(C)N[C@@H](C(=O)O)c1ccc(N)cc1

{"conformer": "1", "shape": "C1-C2-N4-C5 -67°; C2-N4-C5-C6 98°; N4-C5-C6-O7 -162°; C5-C6-O8-H25 -7°; N4-C5-C9-C10 -77°; hydrogen bond O8-H···N4 1.90 Å", "energy_above_the_lowest_ev": 0.000}
{"conformer": "2", "shape": "C1-C2-N4-C5 170°; C2-N4-C5-C6 -169°; N4-C5-C6-O7 33°; C5-C6-O8-H25 -176°; N4-C5-C9-C10 119°", "energy_above_the_lowest_ev": 0.024}
{"conformer": "3", "shape": "C1-C2-N4-C5 160°; C2-N4-C5-C6 150°; N4-C5-C6-O7 167°; C5-C6-O8-H25 4°; N4-C5-C9-C10 -75°; hydrogen bond O8-H···N4 1.87 Å", "energy_above_the_lowest_ev": 0.041}
{"conformer": "4", "shape": "C1-C2-N4-C5 -164°; C2-N4-C5-C6 61°; N4-C5-C6-O7 32°; C5-C6-O8-H25 -176°; N4-C5-C9-C10 -72°", "energy_above_the_lowest_ev": 0.051}
{"conformer": "5", "shape": "C1-C2-N4-C5 69°; C2-N4-C5-C6 141°; N4-C5-C6-O7 2°; C5-C6-O8-H25 -180°; N4-C5-C9-C10 144°; hydrogen bond N4-H···O7 2.17 Å", "energy_above_the_lowest_ev": 0.057}

### CSc1c[nH]c2cc(N(C)C)ccc12

{"conformer": "1", "shape": "C1-S2-C3-C4 108°; C7-C8-N9-C10 5°", "energy_above_the_lowest_ev": 0.000}
{"conformer": "2", "shape": "C1-S2-C3-C4 107°; C7-C8-N9-C10 14°", "energy_above_the_lowest_ev": 0.006}
{"conformer": "3", "shape": "C1-S2-C3-C4 106°; C7-C8-N9-C10 -156°", "energy_above_the_lowest_ev": 0.008}
{"conformer": "4", "shape": "C1-S2-C3-C4 106°; C7-C8-N9-C10 51°", "energy_above_the_lowest_ev": 0.038}
{"conformer": "5", "shape": "C1-S2-C3-C4 107°; C7-C8-N9-C10 176°", "energy_above_the_lowest_ev": 0.038}

### C#CCC[P@@H][S@@](C)=O

{"conformer": "1", "shape": "C2-C3-C4-P5 50°; C3-C4-P5-S6 73°; C4-P5-S6-C7 -98°", "energy_above_the_lowest_ev": 0.000}
{"conformer": "2", "shape": "C2-C3-C4-P5 -56°; C3-C4-P5-S6 -135°; C4-P5-S6-C7 -81°", "energy_above_the_lowest_ev": 0.008}
{"conformer": "3", "shape": "C2-C3-C4-P5 64°; C3-C4-P5-S6 -155°; C4-P5-S6-C7 -82°", "energy_above_the_lowest_ev": 0.033}
{"conformer": "4", "shape": "C2-C3-C4-P5 -62°; C3-C4-P5-S6 -58°; C4-P5-S6-C7 -168°", "energy_above_the_lowest_ev": 0.044}
{"conformer": "5", "shape": "C2-C3-C4-P5 169°; C3-C4-P5-S6 84°; C4-P5-S6-C7 -99°", "energy_above_the_lowest_ev": 0.045}

### C#C[C@@H]1CCC=C[C@@H]1S

{"conformer": "1", "shape": "C7-C8-S9-H19 172°", "energy_above_the_lowest_ev": 0.000}
{"conformer": "2", "shape": "C7-C8-S9-H19 -66°", "energy_above_the_lowest_ev": 0.021}
{"conformer": "3", "shape": "C7-C8-S9-H19 -37°", "energy_above_the_lowest_ev": 0.042}
{"conformer": "4", "shape": "C7-C8-S9-H19 77°", "energy_above_the_lowest_ev": 0.102}

### C=Cc1cc(OC)no1

{"conformer": "1", "shape": "C1-C2-C3-C4 180°; C4-C5-O6-C7 180°", "energy_above_the_lowest_ev": 0.000}
{"conformer": "2", "shape": "C1-C2-C3-C4 0°; C4-C5-O6-C7 180°", "energy_above_the_lowest_ev": 0.034}
{"conformer": "3", "shape": "C1-C2-C3-C4 180°; C4-C5-O6-C7 -1°", "energy_above_the_lowest_ev": 0.170}
{"conformer": "4", "shape": "C1-C2-C3-C4 1°; C4-C5-O6-C7 -1°", "energy_above_the_lowest_ev": 0.199}